Geometry and vibrations (computed, isolated molecules, Å, at the energy minimum):

C#CC[C@H](O)[C@H](O)Cl, C5H7ClO2

Frequencies (harmonic, cm-1): 53, 102, 151, 218, 255, 323, 338, 393, 430, 471, 524, 549, 608, 652, 665, 741, 840, 969, 996, 1102, 1108, 1142, 1210, 1252, 1286, 1306, 1346, 1385, 1432, 1459, 1480, 2180, 3059, 3079, 3110, 3161, 3463, 3758, 3773
Zero-point energy: 3.123 eV
Entropy at 298.15 K (vibrations below 60 cm^-1 counted as 60): 386.5 J/(mol K)
Rotational constants (GHz): 2.235, 1.185, 1.057

15
C#CC[C@H](O)[C@H](O)Cl
C 0.08 -0.50 -0.56
O 0.98 -1.46 -1.07
C -0.40 -0.87 0.84
C -1.42 0.06 1.33
O 1.05 1.18 -1.96
H 0.04 1.67 -0.30
H 1.44 0.37 -2.33
Cl 2.16 0.95 0.43
H 1.76 -1.44 -0.50
H -2.99 1.54 2.02
C 0.69 0.89 -0.67
H 0.45 -0.88 1.53
H -0.81 -1.88 0.80
C -2.25 0.86 1.69
H -0.77 -0.50 -1.24

C#CC[C@H](O)[C@@H](O)Cl, C5H7ClO2

Frequencies (harmonic, cm-1): 64, 86, 150, 212, 270, 299, 333, 379, 424, 436, 523, 551, 650, 665, 704, 744, 847, 967, 993, 1056, 1090, 1150, 1205, 1262, 1275, 1304, 1346, 1386, 1422, 1461, 1481, 2181, 3065, 3071, 3116, 3159, 3463, 3752, 3798
Zero-point energy: 3.121 eV
Entropy at 298.15 K (vibrations below 60 cm^-1 counted as 60): 388.5 J/(mol K)
Rotational constants (GHz): 2.612, 1.051, 0.931

15
C#CC[C@H](O)[C@@H](O)Cl
O -0.94 -1.67 -0.85
C 0.66 -0.04 1.04
C -0.58 0.42 0.28
C 2.88 0.58 -0.30
O -1.69 0.11 1.11
H 0.13 -0.19 -1.69
H 0.66 0.45 2.02
Cl -2.13 0.44 -1.92
H -1.56 -1.76 -0.12
H -2.46 0.51 0.70
C -0.72 -0.33 -1.04
H -0.51 1.49 0.08
H 0.60 -1.11 1.21
H 3.76 0.82 -0.84
C 1.89 0.29 0.32

CC(=O)C[C@H](Br)CCCc1ccccc1, C13H17BrO

Frequencies (harmonic, cm-1): 20, 38, 40, 53, 60, 94, 103, 117, 178, 213, 226, 247, 310, 332, 373, 402, 411, 474, 486, 498, 546, 562, 628, 670, 709, 753, 762, 805, 836, 857, 877, 889, 896, 938, 965, 986, 995, 1003, 1019, 1046, 1050, 1078, 1098, 1105, 1136, 1165, 1172, 1183, 1201, 1207, 1229, 1235, 1270, 1306, 1331, 1344, 1360, 1373, 1384, 1393, 1399, 1418, 1455, 1474, 1474, 1486, 1486, 1491, 1495, 1533, 1631, 1653, 1770, 3024, 3029, 3036, 3040, 3045, 3072, 3073, 3078, 3087, 3115, 3156, 3165, 3168, 3178, 3187, 3195, 3206
Zero-point energy: 7.356 eV
Entropy at 298.15 K (vibrations below 60 cm^-1 counted as 60): 539.9 J/(mol K)
Rotational constants (GHz): 0.488, 0.375, 0.290

32
CC(=O)C[C@H](Br)CCCc1ccccc1
H 0.24 -1.82 -1.03
H 2.34 -2.52 0.23
C -0.71 2.16 2.78
H 1.53 -2.05 2.41
C -2.27 -0.12 -3.62
H -1.12 3.12 3.07
Br 2.28 1.41 -1.20
C 1.19 0.71 2.48
H -3.28 -0.49 -3.44
C 1.14 -1.21 -0.94
C 0.70 0.24 -1.12
C 0.66 1.94 2.85
H 0.44 0.05 -3.26
H -2.30 0.89 -4.02
H -0.23 1.52 -2.58
H 0.15 0.60 -0.26
H 2.66 -0.82 0.54
C 1.86 -1.55 0.36
C -1.01 -0.09 1.98
H 1.32 2.73 3.19
C -1.48 -0.16 -2.33
H -1.67 -0.87 1.61
C -0.10 0.45 -2.39
C 0.36 -0.32 2.03
H -1.78 -0.75 -4.36
O -1.94 -0.64 -1.32
H -2.61 1.31 2.29
C -1.55 1.14 2.35
H 1.79 -1.46 -1.79
C 0.95 -1.63 1.59
H 0.14 -2.34 1.39
H 2.26 0.55 2.52

CCO[C@H](C(C)=O)[P@@](C)[C@H]1C[C@@H](C(=O)O)c2[nH]cnc2S1, C13H19N2O4PS

Frequencies (harmonic, cm-1): 27, 32, 38, 53, 62, 88, 95, 108, 112, 132, 134, 153, 164, 183, 196, 222, 233, 247, 255, 277, 296, 314, 318, 347, 357, 380, 405, 456, 502, 512, 515, 523, 546, 573, 594, 628, 655, 676, 683, 698, 727, 733, 753, 823, 828, 836, 847, 860, 896, 909, 914, 950, 963, 1009, 1016, 1035, 1062, 1089, 1116, 1138, 1142, 1152, 1166, 1178, 1189, 1192, 1203, 1244, 1252, 1266, 1271, 1309, 1310, 1317, 1319, 1341, 1372, 1380, 1395, 1396, 1405, 1443, 1463, 1464, 1471, 1476, 1480, 1482, 1492, 1508, 1511, 1530, 1611, 1746, 1812, 2994, 3010, 3028, 3048, 3050, 3056, 3056, 3059, 3078, 3111, 3117, 3128, 3130, 3132, 3144, 3167, 3264, 3669, 3766
Zero-point energy: 8.653 eV
Entropy at 298.15 K (vibrations below 60 cm^-1 counted as 60): 654.9 J/(mol K)
Rotational constants (GHz): 0.412, 0.205, 0.170

40
CCO[C@H](C(C)=O)[P@@](C)[C@H]1C[C@@H](C(=O)O)c2[nH]cnc2S1
N 0.57 0.81 -4.24
C 1.09 0.61 -2.98
C -2.35 -1.31 1.32
C 0.39 -0.07 4.11
H -0.27 0.80 4.04
H 1.98 -1.44 -0.41
C 0.89 -0.46 2.75
O -1.42 -0.64 2.16
H 3.16 -0.47 -1.29
H -4.44 -1.78 1.38
C -3.70 -1.27 1.99
S 2.21 2.23 -1.03
H 0.98 2.20 2.14
H 1.23 0.13 4.76
H -0.22 -0.88 4.51
H 0.09 0.12 -4.79
H 0.12 -1.54 1.09
C 0.65 2.14 -4.50
O 2.07 -0.65 2.52
H -2.01 -2.34 1.17
C 1.30 -0.71 -2.31
C 2.10 -0.54 -1.02
P -0.02 0.79 0.36
H 0.09 3.14 0.92
C 1.76 0.69 -0.18
H -0.81 2.22 2.14
H 1.88 -1.36 -2.98
H 0.29 2.57 -5.41
C 0.09 2.22 1.51
O -0.25 -2.18 -1.16
C 1.47 1.85 -2.56
O -0.79 -1.43 -3.19
H -3.66 -1.76 2.97
H -2.38 -0.83 0.34
N 1.19 2.81 -3.50
H -4.02 -0.24 2.14
H -1.56 -2.00 -2.99
C 0.01 -1.50 -2.11
C -0.11 -0.61 1.63
H 2.40 0.67 0.71

CC[C@]12C[C@H]1[C@H](/C=N/O)CN2, C8H14N2O

Frequencies (harmonic, cm-1): 53, 73, 109, 146, 179, 212, 277, 286, 329, 338, 394, 416, 442, 504, 566, 583, 680, 752, 780, 838, 854, 911, 921, 930, 962, 968, 998, 1013, 1023, 1039, 1064, 1076, 1106, 1114, 1117, 1171, 1231, 1252, 1261, 1269, 1285, 1317, 1332, 1354, 1377, 1409, 1417, 1441, 1448, 1488, 1499, 1502, 1519, 1536, 1704, 3014, 3024, 3040, 3069, 3087, 3090, 3112, 3118, 3132, 3136, 3180, 3224, 3518, 3846
Zero-point energy: 5.917 eV
Entropy at 298.15 K (vibrations below 60 cm^-1 counted as 60): 431.3 J/(mol K)
Rotational constants (GHz): 1.712, 0.722, 0.615

25
CC[C@]12C[C@H]1[C@H](/C=N/O)CN2
H -0.10 -0.28 -1.85
H 1.92 0.24 1.84
C -2.54 -0.41 0.45
N 0.05 1.00 1.19
H 0.96 2.50 -0.92
H -0.08 1.86 1.71
H -2.14 -1.23 -0.14
O 1.70 -3.75 0.13
H 2.45 -0.08 -0.81
C 0.14 1.85 -1.19
H -0.46 2.20 -2.03
H 2.38 -4.32 -0.23
H 0.42 -1.85 0.70
C 1.48 0.73 0.97
C 1.28 -1.59 0.09
H 2.06 1.64 0.77
C 0.31 0.35 -1.07
C 1.50 -0.16 -0.28
H -3.62 -0.48 0.44
C -2.08 0.93 -0.12
C -0.58 1.08 -0.11
N 2.09 -2.48 -0.32
H -2.19 -0.52 1.47
H -2.52 1.75 0.44
H -2.43 1.04 -1.15